## Tautomeric equilibria, computed (gas phase, 298.15 K, ±0.5 kcal/mol)

| tautomer A | tautomer B | ΔH (A to B) (kcal/mol) | ΔG (A to B) (kcal/mol) |
| --- | --- | --- | --- |
| CCc1cnc2c(n1)C(C)(C(C)[N+](=O)[O-])CCCC2 | CC=C1C=NC2=C(N1)C(C)(C(C)=[N+]([O-])O)CCCC2 | 35.5 | 34.5 |
| CCc1cnc2c(n1)C(C)(C(C)[N+](=O)[O-])CCCC2 | CCc1cnc2c(n1)C(C)(C(C)=[N+]([O-])O)CCCC2 | 9.7 | 9.3 |
| CCc1cnc2c(n1)C(C)(C(C)[N+](=O)[O-])CCCC2 | CC=C1C=NC2=C(N1)C(C)(C(C)[N+](=O)[O-])CCCC2 | 23.9 | 23.2 |
| NC(=O)COC(=O)C(N)[N+](=O)[O-] | N=C(C(O)OCC(N)=O)[N+](=O)[O-] | 24.1 | 23.5 |
| NC(=O)COC(=O)C(N)[N+](=O)[O-] | NC(O)=COC(=O)C(N)[N+](=O)[O-] | 26.6 | 26.3 |
| NC(=O)COC(=O)C(N)[N+](=O)[O-] | NC(=O)COC(O)=C(N)[N+](=O)[O-] | 15.4 | 15.5 |
| NC(=O)COC(=O)C(N)[N+](=O)[O-] | N=C(O)COC(=O)C(N)[N+](=O)[O-] | 13.1 | 13.2 |